Electron affinities of radicals (computed, gas phase, 298.15 K, ±2 kJ/mol)

{"radical": "CC(C)(C)N([NH])c1ccccc1CN", "anion": "CC(C)(C)N([NH-])c1ccccc1CN", "electron_affinity_kj_per_mol": 55.3}
{"radical": "C=CC(C[NH])CCC(C)=O", "anion": "C=CC(C[NH-])CCC(C)=O", "electron_affinity_kj_per_mol": 112.5}
{"radical": "CC(C)(C)N(N)c1ccccc1C[NH]", "anion": "CC(C)(C)N(N)c1ccccc1C[NH-]", "electron_affinity_kj_per_mol": 137.7}
{"radical": "CS(=O)(=O)OC1CCCC1C[NH]", "anion": "CS(=O)(=O)OC1CCCC1C[NH-]", "electron_affinity_kj_per_mol": 155.1}
{"radical": "C=CC(CN)C[CH]C(C)=O", "anion": "C=CC(CN)C[CH-]C(C)=O", "electron_affinity_kj_per_mol": 178.9}
{"radical": "[CH2]C(=O)CCC(C=C)CN", "anion": "C=CC(CN)CCC([CH2-])=O", "electron_affinity_kj_per_mol": 199.8}
{"radical": "[CH2]S(=O)(=O)OC1CCCC1CN", "anion": "[CH2-]S(=O)(=O)OC1CCCC1CN", "electron_affinity_kj_per_mol": 243.9}
{"radical": "N#Cc1n[nH]cc1C([O])C1CCCO1", "anion": "N#Cc1n[nH]cc1C([O-])C1CCCO1", "electron_affinity_kj_per_mol": 263.5}
{"radical": "CCON(C1=C(C(C)C)[N]N=N1)C(C)(C)C", "anion": "CCON(c1nn[n-]c1C(C)C)C(C)(C)C", "electron_affinity_kj_per_mol": 282.8}
{"radical": "N#CC1=N[N]C=C1C(O)C1CCCO1", "anion": "N#Cc1n[n-]cc1C(O)C1CCCO1", "electron_affinity_kj_per_mol": 381.4}